Computed bond dissociation enthalpies (isolated molecules, 298.15 K, some bonds left out, machine-learned potential, ±2 kJ/mol)

CC(=O)OCN(C)C(=O)CC(C)(C)C

| bond | radicals formed | bond dissociation enthalpy (kJ/mol) |
| --- | --- | --- |
| C-C | methyl radical, [CH3] + CN(CO[C]=O)C(=O)CC(C)(C)C | 394 |
| C-O | acetyl radical, C[C]=O + CN(C[O])C(=O)CC(C)(C)C | 416 |
| C-O | CC([O])=O + [CH2]N(C)C(=O)CC(C)(C)C | 348 |
| C-N | [CH2]OC(C)=O + C[N]C(=O)CC(C)(C)C | 383 |
| C-N | CC(=O)OC[N]C(=O)CC(C)(C)C + methyl radical, [CH3] | 376 |
| C-N | C[N]COC(C)=O + CC(C)(C)C[C]=O | 379 |
| C-C | CC(=O)OCN(C)[C]=O + [CH2]C(C)(C)C | 362 |
| C-C | [CH2]C(=O)N(C)COC(C)=O + tert-butyl radical, C[C](C)C | 349 |
| C-C | C[C](C)CC(=O)N(C)COC(C)=O + methyl radical, [CH3] | 360 |
| C-H | [CH2]C(=O)OCN(C)C(=O)CC(C)(C)C + hydrogen atom, [H] | 413 |
| C-H | [CH2]N(COC(C)=O)C(=O)CC(C)(C)C + hydrogen atom, [H] | 393 |
| C-H | CC(=O)OCN(C)C(=O)[CH]C(C)(C)C + hydrogen atom, [H] | 396 |
| C-H | [CH2]C(C)(C)CC(=O)N(C)COC(C)=O + hydrogen atom, [H] | 430 |

O=C1NC(=O)C(Br)N1

| bond | radicals formed | bond dissociation enthalpy (kJ/mol) |
| --- | --- | --- |
| C-Br | O=C1[CH]NC(=O)N1 + bromine atom, [Br] | 223 |
| N-H | O=C1[N]C(=O)C(Br)N1 + hydrogen atom, [H] | 503 |
| C-H | O=C1N[C](Br)C(=O)N1 + hydrogen atom, [H] | 364 |
| N-H | O=C1[N]C(Br)C(=O)N1 + hydrogen atom, [H] | 458 |

CC(=O)OCCC(C)C(C)=O

| bond | radicals formed | bond dissociation enthalpy (kJ/mol) |
| --- | --- | --- |
| C-C | methyl radical, [CH3] + CC(=O)C(C)CCO[C]=O | 396 |
| C-O | acetyl radical, C[C]=O + CC(=O)C(C)CC[O] | 420 |
| C-O | CC([O])=O + [CH2]CC(C)C(C)=O | 380 |
| C-C | [CH2]OC(C)=O + [CH2]C(C)C(C)=O | 384 |
| C-C | [CH2]COC(C)=O + C[CH]C(C)=O | 344 |
| C-C | CC(=O)[CH]CCOC(C)=O + methyl radical, [CH3] | 338 |
| C-C | C[CH]CCOC(C)=O + acetyl radical, C[C]=O | 349 |
| C-C | CC(=O)OCCC(C)[C]=O + methyl radical, [CH3] | 357 |
| C-H | [CH2]C(=O)OCCC(C)C(C)=O + hydrogen atom, [H] | 416 |
| C-H | CC(=O)O[CH]CC(C)C(C)=O + hydrogen atom, [H] | 413 |
| C-H | CC(=O)OC[CH]C(C)C(C)=O + hydrogen atom, [H] | 419 |
| C-H | C[C](CCOC(C)=O)C(C)=O + hydrogen atom, [H] | 373 |
| C-H | [CH2]C(CCOC(C)=O)C(C)=O + hydrogen atom, [H] | 426 |
| C-H | [CH2]C(=O)C(C)CCOC(C)=O + hydrogen atom, [H] | 405 |